Computed vibrations of CC(=O)[C@H]1C(F)(F)N[C@H]2SCC[C@@]21[N+](=O)[O-], C8H10F2N2O3S (gas phase, harmonic):

Frequencies (harmonic, cm-1): 52, 78, 92, 120, 133, 144, 157, 188, 213, 247, 265, 305, 341, 364, 370, 419, 450, 477, 506, 524, 548, 606, 620, 661, 684, 737, 772, 791, 804, 830, 868, 908, 928, 948, 966, 1003, 1028, 1070, 1090, 1103, 1146, 1178, 1200, 1208, 1212, 1240, 1261, 1286, 1290, 1309, 1330, 1351, 1377, 1397, 1404, 1469, 1477, 1483, 1487, 1498, 1615, 1772, 3024, 3052, 3055, 3078, 3096, 3133, 3150, 3164, 3166, 3521
Zero-point energy: 501.5 kJ/mol
Entropy at 298.15 K (vibrations below 60 cm^-1 counted as 60): 497.1 J/(mol K)
Rotational constants (GHz): 0.778, 0.471, 0.377